Bond dissociation enthalpies, computed (isolated molecules, 298.15 K, some bonds left out, machine-learned potential, ±0.6 kcal/mol)

**CC1CNCN1P(C)C**

| bond | radicals formed | bond dissociation enthalpy (kcal/mol) |
| --- | --- | --- |
| C-P | C[P]N1CNCC1C + [CH3] (methyl radical) | 69.4 |
| N-P | CC1CNC[N]1 + C[P]C | 70.2 |
| C-C | [CH3] (methyl radical) + CP(C)N1[CH]CNC1 | 82.2 |
| C-H | CC1CN[CH]N1P(C)C + [H] (hydrogen atom) | 89.0 |
| C-H | C[C]1CNCN1P(C)C + [H] (hydrogen atom) | 91.2 |
| N-H | CC1C[N]CN1P(C)C + [H] (hydrogen atom) | 92.6 |
| C-H | CC1[CH]NCN1P(C)C + [H] (hydrogen atom) | 92.9 |
| C-H | [CH2]P(C)N1CNCC1C + [H] (hydrogen atom) | 97.1 |
| C-H | [CH2]C1CNCN1P(C)C + [H] (hydrogen atom) | 102.2 |

**CC(=O)NC1CCCC(C(F)(F)F)O1**

| bond | radicals formed | bond dissociation enthalpy (kcal/mol) |
| --- | --- | --- |
| C-C | [CH3] (methyl radical) + O=[C]NC1CCCC(C(F)(F)F)O1 | 89.2 |
| C-H | CC(=O)N[C]1CCCC(C(F)(F)F)O1 + [H] (hydrogen atom) | 94.4 |
| C-N | C[C]=O (acetyl radical) + [NH]C1CCCC(C(F)(F)F)O1 | 95.6 |
| C-H | CC(=O)NC1CCC[C](C(F)(F)F)O1 + [H] (hydrogen atom) | 96.2 |
| C-C | CC(=O)NC1CCC[CH]O1 + F[C](F)F | 96.6 |
| C-N | CC([NH])=O + FC(F)(F)C1CCC[CH]O1 | 96.9 |
| C-H | [CH2]C(=O)NC1CCCC(C(F)(F)F)O1 + [H] (hydrogen atom) | 99.1 |
| C-H | CC(=O)NC1C[CH]CC(C(F)(F)F)O1 + [H] (hydrogen atom) | 99.3 |
| C-H | CC(=O)NC1[CH]CCC(C(F)(F)F)O1 + [H] (hydrogen atom) | 101.2 |
| C-H | CC(=O)NC1CC[CH]C(C(F)(F)F)O1 + [H] (hydrogen atom) | 101.4 |
| N-H | CC(=O)[N]C1CCCC(C(F)(F)F)O1 + [H] (hydrogen atom) | 110.2 |
| C-F | CC(=O)NC1CCCC([C](F)F)O1 + [F] (fluorine atom) | 127.6 |

**O=C(OC1CCc2ccnnc2C1)C1CCCCN1**

| bond | radicals formed | bond dissociation enthalpy (kcal/mol) |
| --- | --- | --- |
| C-H | O=C(OC1C[CH]c2ccnnc2C1)C1CCCCN1 + [H] (hydrogen atom) | 86.4 |
| C-C | O=[C]OC1CCc2ccnnc2C1 + [CH]1CCCCN1 | 86.4 |
| C-H | O=C(OC1[CH]c2nnccc2CC1)C1CCCCN1 + [H] (hydrogen atom) | 89.8 |
| C-H | O=C(OC1CCc2ccnnc2C1)C1CCC[CH]N1 + [H] (hydrogen atom) | 92.1 |
| N-H | O=C(OC1CCc2ccnnc2C1)C1CCCC[N]1 + [H] (hydrogen atom) | 97.4 |
| C-H | O=C(OC1CCc2ccnnc2C1)C1C[CH]CCN1 + [H] (hydrogen atom) | 99.0 |
| C-H | O=C(OC1[CH]Cc2ccnnc2C1)C1CCCCN1 + [H] (hydrogen atom) | 99.7 |
| C-H | O=C(O[C]1CCc2ccnnc2C1)C1CCCCN1 + [H] (hydrogen atom) | 100.2 |
| C-H | O=C(OC1CCc2ccnnc2C1)C1CC[CH]CN1 + [H] (hydrogen atom) | 100.8 |
| C-O | O=[C]C1CCCCN1 + [O]C1CCc2ccnnc2C1 | 100.9 |
| C-H | O=C(OC1CCc2ccnnc2C1)C1[CH]CCCN1 + [H] (hydrogen atom) | 101.1 |
| C-H | O=C(OC1CCc2c[c]nnc2C1)C1CCCCN1 + [H] (hydrogen atom) | 109.0 |
| C-H | O=C(OC1CCc2[c]cnnc2C1)C1CCCCN1 + [H] (hydrogen atom) | 111.1 |